**Geometry and vibrations, calculated (gas phase, Å, at the energy minimum)**

**C#C[C@H]1CCC[C@@H]2CCCC[C@H]2C1, C13H20**

Frequencies (harmonic, cm-1): 62, 99, 114, 133, 194, 241, 255, 270, 304, 333, 342, 364, 429, 468, 475, 502, 517, 533, 591, 640, 645, 749, 784, 833, 851, 862, 884, 907, 929, 959, 972, 978, 1006, 1049, 1054, 1075, 1088, 1105, 1108, 1129, 1132, 1143, 1169, 1206, 1218, 1233, 1265, 1271, 1291, 1296, 1308, 1324, 1337, 1349, 1351, 1371, 1373, 1379, 1383, 1390, 1396, 1397, 1405, 1412, 1484, 1487, 1491, 1494, 1495, 1499, 1507, 1511, 2167, 2964, 2976, 3006, 3009, 3012, 3017, 3020, 3021, 3029, 3031, 3040, 3056, 3063, 3064, 3071, 3073, 3077, 3079, 3089, 3463
Zero-point energy: 792.7 kJ/mol
Entropy at 298.15 K (vibrations below 60 cm^-1 counted as 60): 449.7 J/(mol K)
Rotational constants (GHz): 1.436, 0.507, 0.398

33
C#C[C@H]1CCC[C@@H]2CCCC[C@H]2C1
H -0.1433 1.5656 1.5735
H -3.1864 -0.2740 -1.6278
H -0.9307 0.8551 -1.2785
H 1.5542 -1.7840 -0.3794
H -0.3538 -0.9939 1.0471
C -2.4202 0.5203 0.2118
H 2.6406 1.9664 1.3208
C -0.2597 -0.7253 -0.0150
H 0.9734 2.0819 -1.2003
C 3.4192 -0.6384 0.8088
C 4.5066 -1.1542 0.8903
H 3.1029 1.6126 -0.3263
H 1.6090 -0.1079 1.6511
H -4.1949 -0.6276 -0.2354
H 5.4604 -1.6130 0.9701
H -2.9610 -2.6582 -1.0435
C -0.2747 1.7994 0.5114
C -3.1592 -0.5577 -0.5713
C 2.1051 -0.0033 0.6817
H 1.4087 -0.3358 -1.3505
H -2.4692 0.2937 1.2827
H -0.9632 2.6467 0.4733
H -2.5300 -2.2394 0.6060
C 1.0537 2.2211 -0.1196
C -2.4613 -1.9042 -0.4334
C -0.9525 0.6290 -0.2030
H 1.2081 3.2905 0.0316
C 1.2326 -0.7419 -0.3498
C -0.9926 -1.7972 -0.8234
H -0.4949 -2.7595 -0.6855
H -2.9085 1.4874 0.0725
H -0.9136 -1.5509 -1.8880
C 2.2952 1.4966 0.3982

**COC(=O)Cc1ccc([N+](=O)[O-])cc1, C9H9NO4**

Frequencies (harmonic, cm-1): 15, 20, 53, 58, 116, 152, 187, 204, 277, 301, 336, 378, 417, 426, 489, 529, 599, 639, 670, 696, 747, 781, 840, 852, 861, 874, 908, 964, 985, 1000, 1037, 1055, 1121, 1134, 1165, 1186, 1199, 1220, 1226, 1297, 1324, 1342, 1361, 1388, 1450, 1478, 1486, 1497, 1508, 1535, 1587, 1650, 1657, 1796, 3069, 3083, 3146, 3153, 3186, 3194, 3196, 3236, 3238
Zero-point energy: 458.0 kJ/mol
Entropy at 298.15 K (vibrations below 60 cm^-1 counted as 60): 476.1 J/(mol K)
Rotational constants (GHz): 1.754, 0.303, 0.292

23
COC(=O)Cc1ccc([N+](=O)[O-])cc1
H -1.1970 1.8518 0.2305
C -2.1717 -1.3192 0.8109
H 2.1784 0.5643 1.2432
C 2.8283 0.9939 -2.5362
C -2.2829 0.0232 0.4809
H -3.2475 0.4323 0.2266
O -3.2549 -3.3329 1.0990
C 0.1762 -1.1042 1.1497
N -3.3802 -2.1527 0.8076
H 3.5333 0.2353 -2.8538
C 1.3383 1.1099 0.8219
O 2.5358 0.6955 -1.1644
H -0.9218 -2.9496 1.3945
O 1.1617 2.4722 -1.1539
C 1.6585 1.5300 -0.5925
H 1.1680 2.0164 1.3992
O -4.4377 -1.6153 0.5140
H 1.1321 -1.5397 1.4053
H 3.2636 1.9857 -2.6197
C -0.9611 -1.9013 1.1459
C -1.1377 0.8044 0.4925
C 0.0987 0.2492 0.8290
H 1.9195 0.9511 -3.1300

**CN(C)NC(=S)NOc1ccccc1, C9H13N3OS**

Frequencies (harmonic, cm-1): 34, 45, 57, 68, 81, 147, 214, 223, 245, 266, 291, 314, 361, 418, 423, 454, 484, 512, 536, 594, 619, 621, 658, 702, 753, 765, 818, 839, 896, 909, 977, 981, 998, 1016, 1035, 1046, 1047, 1083, 1098, 1120, 1170, 1176, 1180, 1202, 1244, 1270, 1288, 1332, 1348, 1434, 1440, 1452, 1468, 1488, 1492, 1498, 1503, 1514, 1525, 1573, 1645, 1648, 2963, 2974, 3095, 3100, 3144, 3151, 3184, 3191, 3201, 3211, 3231, 3497, 3546
Zero-point energy: 575.0 kJ/mol
Entropy at 298.15 K (vibrations below 60 cm^-1 counted as 60): 494.8 J/(mol K)
Rotational constants (GHz): 1.096, 0.388, 0.346

27
CN(C)NC(=S)NOc1ccccc1
O 1.0414 1.3251 0.5905
H 2.7596 -1.2011 -1.5476
C -0.3190 1.2078 0.7894
H 1.7613 2.5446 -0.7849
H 0.8507 -2.6678 -2.0950
H 0.0546 -2.2873 0.8239
H 1.4791 -1.3535 1.3106
C 2.3000 0.7225 -1.3105
C -0.6857 0.9720 2.1097
H 1.6738 -2.8145 0.3092
H -4.0470 0.8207 1.6836
N 1.3926 1.6029 -0.7470
C -2.6139 1.1674 0.1219
C 0.2581 -1.8003 -1.7712
S 3.5041 1.2921 -2.2902
N 2.1189 -0.5869 -1.0565
C -3.0015 0.9277 1.4344
H -3.3605 1.2449 -0.6559
C 1.0380 -1.9423 0.5112
C -2.0301 0.8323 2.4265
H 0.1431 -1.1163 -2.6086
C -1.2702 1.3085 -0.2142
H -0.7251 -2.1446 -1.4577
N 0.8765 -1.0962 -0.6592
H 0.0820 0.9066 2.8677
H -0.9627 1.4844 -1.2323
H -2.3179 0.6513 3.4524

**Cc1ccc(NC(=O)[C@H]2CCCCc3n[nH]cc3C2)cc1, C17H21N3O**

Frequencies (harmonic, cm-1): 20, 23, 28, 40, 49, 94, 109, 132, 152, 171, 193, 221, 253, 297, 308, 322, 343, 353, 381, 400, 416, 424, 458, 480, 505, 517, 567, 582, 615, 646, 654, 671, 715, 718, 739, 768, 785, 801, 823, 831, 855, 858, 865, 881, 912, 935, 953, 954, 986, 990, 1010, 1022, 1030, 1038, 1056, 1065, 1080, 1106, 1118, 1135, 1147, 1191, 1195, 1201, 1214, 1232, 1244, 1267, 1269, 1289, 1291, 1309, 1328, 1336, 1341, 1352, 1373, 1377, 1386, 1389, 1403, 1418, 1424, 1436, 1477, 1484, 1489, 1491, 1496, 1496, 1501, 1507, 1524, 1553, 1572, 1611, 1642, 1666, 1745, 3023, 3025, 3028, 3032, 3037, 3044, 3064, 3074, 3077, 3085, 3089, 3096, 3102, 3126, 3155, 3174, 3179, 3251, 3252, 3610, 3687
Zero-point energy: 941.0 kJ/mol
Entropy at 298.15 K (vibrations below 60 cm^-1 counted as 60): 587.1 J/(mol K)
Rotational constants (GHz): 0.601, 0.175, 0.151

42
Cc1ccc(NC(=O)[C@H]2CCCCc3n[nH]cc3C2)cc1
H -0.1030 -1.3836 3.4140
H -1.5938 1.7636 -4.5532
H 4.4323 -0.8016 1.5372
N 0.9408 -0.6103 -3.0149
N 0.3016 0.3720 -3.6748
H 0.2614 0.2772 0.1231
H -3.6826 1.7901 -1.4534
H 5.2706 -2.4182 3.2918
H -3.1366 3.3587 -0.9308
C 3.4439 -0.9328 1.9587
C -1.3540 -0.2419 1.2132
H -2.7852 3.3454 -3.2384
H -2.8620 0.9108 -3.6903
C -2.7859 2.4019 -1.3186
H 2.4755 0.0274 0.3046
C 2.0080 -1.7169 3.6935
C -2.1895 -0.6452 -1.1287
O -1.8458 -0.7696 2.1951
H -1.8917 2.3404 0.6542
H 4.9307 -1.2399 4.5525
H -0.8302 1.8232 -0.6296
C 1.0532 -0.6226 1.7789
H -1.1905 3.1835 -2.5342
C -1.8597 1.7598 -0.2690
C -2.2126 0.3134 0.0853
C -1.9094 1.4338 -3.5639
H -3.2231 0.2926 0.4952
N -0.0080 -0.1223 1.0065
H 0.5638 -1.9622 -1.4153
C -1.0071 -0.4815 -2.0253
H 1.8658 -2.2092 4.6472
C 4.4962 -2.0475 3.9618
H -2.2605 -1.6709 -0.7646
C 0.8866 -1.2555 3.0099
C -2.1404 2.6633 -2.6804
H 1.8564 -0.8845 -3.3169
C 2.3414 -0.4658 1.2604
C 0.1958 -1.1556 -2.0269
C -0.8845 0.4610 -3.0773
H 4.2263 -2.8493 4.6462
H -3.0920 -0.4633 -1.7149
C 3.2979 -1.5679 3.1921